Calculated conformers (gas phase, atoms numbered as in the SMILES, hydrogens last, ±0.4 kJ/mol)

NC(=O)C(=O)/C=C\CO

conformer: shape, ΔE (kJ/mol)
- 1: H10-N1-C2-O3 179°; N1-C2-C4-O5 1°; C2-C4-C6-C7 166°; C6-C7-C8-O9 68°; C7-C8-O9-H16 -73°; hydrogen bond O9-H···O5 2.00 Å, 0.0
- 2: H10-N1-C2-O3 179°; N1-C2-C4-O5 1°; C2-C4-C6-C7 -180°; C6-C7-C8-O9 180°; C7-C8-O9-H16 -179°, 0.9
- 3: H10-N1-C2-O3 -5°; N1-C2-C4-O5 -16°; C2-C4-C6-C7 -44°; C6-C7-C8-O9 107°; C7-C8-O9-H16 -69°; hydrogen bond O9-H···O3 2.00 Å, 3.3
- 4: H10-N1-C2-O3 -1°; N1-C2-C4-O5 -1°; C2-C4-C6-C7 174°; C6-C7-C8-O9 -170°; C7-C8-O9-H16 76°, 3.7

NC(=O)[C@H](O)/C=C/C(=O)B(O)O

- 1: H13-N1-C2-O3 1°; N1-C2-C4-O5 7°; C2-C4-O5-H16 175°; C2-C4-C6-C7 120°; C6-C7-C8-O9 177°; hydrogen bond O11-H···O9 2.16 Å, 0.0
- 2: H13-N1-C2-O3 -174°; N1-C2-C4-O5 17°; C2-C4-O5-H16 77°; C2-C4-C6-C7 -49°; C6-C7-C8-O9 -3°; hydrogen bond O12-H···O9 2.25 Å, 13.4
- 3: H13-N1-C2-O3 173°; N1-C2-C4-O5 14°; C2-C4-O5-H16 -176°; C2-C4-C6-C7 -88°; C6-C7-C8-O9 24°; hydrogen bond O12-H···O9 2.26 Å, 23.0
- 4: H13-N1-C2-O3 7°; N1-C2-C4-O5 172°; C2-C4-O5-H16 9°; C2-C4-C6-C7 -111°; C6-C7-C8-O9 -13°; hydrogen bond O5-H···O3 1.96 Å, 32.6
- 5: H13-N1-C2-O3 -172°; N1-C2-C4-O5 15°; C2-C4-O5-H16 80°; C2-C4-C6-C7 126°; C6-C7-C8-O9 1°, 40.5

NC(=O)[C@H](O)/C=C\C(=O)B(O)O

- 1: H13-N1-C2-O3 -173°; N1-C2-C4-O5 -169°; C2-C4-O5-H16 -7°; C2-C4-C6-C7 -97°; C6-C7-C8-O9 25°; hydrogen bond N1-H···O9 1.97 Å; hydrogen bond O5-H···O3 1.94 Å; hydrogen bond O12-H···O9 2.28 Å, 0.0
- 2: H13-N1-C2-O3 -174°; N1-C2-C4-O5 -170°; C2-C4-O5-H16 -7°; C2-C4-C6-C7 -99°; C6-C7-C8-O9 29°; hydrogen bond N1-H···O9 1.98 Å; hydrogen bond O5-H···O3 1.94 Å; hydrogen bond O12-H···O9 2.25 Å, 14.2
- 3: H13-N1-C2-O3 4°; N1-C2-C4-O5 2°; C2-C4-O5-H16 -106°; C2-C4-C6-C7 124°; C6-C7-C8-O9 -11°; hydrogen bond O5-H···O9 1.68 Å; hydrogen bond O11-H···O9 2.26 Å, 16.0

NC(=O)[C@H](O)/C=C/C(=O)C1CCC1

- 1: H14-N1-C2-O3 3°; N1-C2-C4-O5 174°; C2-C4-O5-H17 8°; C2-C4-C6-C7 -107°; C6-C7-C8-O9 -175°; hydrogen bond O5-H···O3 1.95 Å, 0.0
- 2: H14-N1-C2-O3 172°; N1-C2-C4-O5 174°; C2-C4-O5-H17 8°; C2-C4-C6-C7 -109°; C6-C7-C8-O9 -177°; hydrogen bond O5-H···O3 1.96 Å, 0.3
- 3: H14-N1-C2-O3 6°; N1-C2-C4-O5 -180°; C2-C4-O5-H17 3°; C2-C4-C6-C7 114°; C6-C7-C8-O9 -1°; hydrogen bond O5-H···O3 1.94 Å, 2.4
- 4: H14-N1-C2-O3 169°; N1-C2-C4-O5 179°; C2-C4-O5-H17 4°; C2-C4-C6-C7 114°; C6-C7-C8-O9 -2°; hydrogen bond O5-H···O3 1.94 Å, 3.4
- 5: H14-N1-C2-O3 6°; N1-C2-C4-O5 178°; C2-C4-O5-H17 5°; C2-C4-C6-C7 114°; C6-C7-C8-O9 1°; hydrogen bond O5-H···O3 1.94 Å, 7.1

NC(=O)[C@H](O)/C=C/C(=O)[C@H]1CO1

- 1: H13-N1-C2-O3 5°; N1-C2-C4-O5 174°; C2-C4-O5-H16 7°; C2-C4-C6-C7 -111°; C6-C7-C8-O9 -8°; hydrogen bond O5-H···O3 1.95 Å, 0.0
- 2: H13-N1-C2-O3 3°; N1-C2-C4-O5 -175°; C2-C4-O5-H16 -2°; C2-C4-C6-C7 117°; C6-C7-C8-O9 -3°; hydrogen bond O5-H···O3 1.95 Å, 0.7
- 3: H13-N1-C2-O3 5°; N1-C2-C4-O5 171°; C2-C4-O5-H16 10°; C2-C4-C6-C7 -109°; C6-C7-C8-O9 -171°; hydrogen bond O5-H···O3 1.95 Å, 9.6
- 4: H13-N1-C2-O3 -174°; N1-C2-C4-O5 -172°; C2-C4-O5-H16 -7°; C2-C4-C6-C7 118°; C6-C7-C8-O9 -175°; hydrogen bond O5-H···O3 1.97 Å, 13.8

NC(=O)[C@H](O)/C=C/C(=O)[C@@H]1CO1

- 1: H13-N1-C2-O3 6°; N1-C2-C4-O5 -176°; C2-C4-O5-H16 -2°; C2-C4-C6-C7 114°; C6-C7-C8-O9 3°; hydrogen bond O5-H···O3 1.94 Å, 0.0
- 2: H13-N1-C2-O3 168°; N1-C2-C4-O5 174°; C2-C4-O5-H16 8°; C2-C4-C6-C7 -111°; C6-C7-C8-O9 -4°; hydrogen bond O5-H···O3 1.96 Å, 2.9
- 3: H13-N1-C2-O3 4°; N1-C2-C4-O5 174°; C2-C4-O5-H16 7°; C2-C4-C6-C7 -110°; C6-C7-C8-O9 -165°; hydrogen bond O5-H···O3 1.95 Å, 3.3
- 4: H13-N1-C2-O3 1°; N1-C2-C4-O5 -177°; C2-C4-O5-H16 -1°; C2-C4-C6-C7 119°; C6-C7-C8-O9 -161°; hydrogen bond O5-H···O3 1.95 Å, 6.1
- 5: H13-N1-C2-O3 5°; N1-C2-C4-O5 10°; C2-C4-O5-H16 -171°; C2-C4-C6-C7 -116°; C6-C7-C8-O9 170°, 18.4